Relaxed molecules: calculated positions (Å); atoms in the order of the SMILES, hydrogens last

## CC(=O)[C@H]1CC[C@@H](Cl)C1

atom  x (Å)   y (Å)   z (Å)
C1    2.438   -1.267  -0.194
C2    1.411   -0.564  0.657
O3    1.722   0.053   1.650
C4    -0.027  -0.662  0.179
C5    -1.044  -0.106  1.195
C6    -1.461  1.253   0.635
C7    -1.483  0.977   -0.857
Cl8   -1.591  2.450   -1.857
C9    -0.195  0.203   -1.104
H10   2.296   -1.031  -1.249
H11   3.438   -0.989  0.122
H12   2.308   -2.346  -0.086
H13   -0.228  -1.708  -0.053
H14   -1.908  -0.768  1.250
H15   -0.605  -0.029  2.186
H16   -2.415  1.613   1.013
H17   -0.698  2.003   0.847
H18   -2.353  0.378   -1.120
H19   -0.224  -0.383  -2.019
H20   0.621   0.923   -1.193

Angles: C1–C2–O3 122°, C1–C2–C4 116°, O3–C2–C4 122°, C2–C4–C5 113°, C2–C4–C9 109°, C5–C4–C9 106°, C4–C5–C6 105°, C5–C6–C7 102°, C6–C7–Cl8 114°, C6–C7–C9 104°, Cl8–C7–C9 112°, C4–C9–C7 104°

C7 [C@@H]: H18, Cl8, C9 clockwise seen from C6

## Cc1ccc([C@H]2COC(=O)[C@H]2F)cc1

atom  x (Å)   y (Å)   z (Å)
C1    -1.671  3.735   -0.519
C2    -1.113  2.344   -0.415
C3    -1.762  1.265   -1.010
C4    -1.258  -0.025  -0.891
C5    -0.091  -0.275  -0.171
C6    0.435   -1.677  -0.070
C7    1.881   -1.878  -0.532
O8    2.290   -3.129  0.047
C9    1.510   -3.436  1.109
O10   1.645   -4.425  1.763
C11   0.485   -2.315  1.306
F12   1.020   -1.446  2.244
C13   0.566   0.805   0.421
C14   0.058   2.093   0.299
H15   -2.203  3.874   -1.458
H16   -0.880  4.481   -0.459
H17   -2.373  3.930   0.291
H18   -2.667  1.434   -1.580
H19   -1.778  -0.846  -1.366
H20   -0.194  -2.335  -0.674
H21   2.537   -1.090  -0.165
H22   1.976   -1.963  -1.609
H23   -0.462  -2.684  1.686
H24   1.470   0.644   0.989
H25   0.584   2.916   0.764

Angles: C1–C2–C3 121°, C1–C2–C14 121°, C3–C2–C14 118°, C2–C3–C4 121°, C3–C4–C5 121°, C4–C5–C6 120°, C4–C5–C13 118°, C6–C5–C13 122°, C5–C6–C7 116°, C5–C6–C11 118°, C7–C6–C11 101°, C6–C7–O8 105°, C7–O8–C9 110°, O8–C9–O10 124°, O8–C9–C11 109°, O10–C9–C11 128°, C6–C11–C9 102°, C6–C11–F12 111°, C9–C11–F12 107°, C5–C13–C14 121°, C2–C14–C13 121°

## COC[C@H](O)S

atom  x (Å)   y (Å)   z (Å)
C1    1.175   1.193   1.168
O2    0.105   0.404   0.696
C3    0.330   -0.058  -0.619
C4    -0.899  -0.840  -1.034
O5    -2.038  -0.024  -1.004
S6    -1.068  -2.378  -0.064
H7    0.923   1.510   2.175
H8    1.322   2.073   0.536
H9    2.103   0.616   1.192
H10   1.222   -0.689  -0.663
H11   0.452   0.794   -1.297
H12   -0.785  -1.177  -2.063
H13   -2.062  0.384   -0.133
H14   -0.779  -1.809  1.112

Angles: C1–O2–C3 112°, O2–C3–C4 107°, C3–C4–O5 111°, C3–C4–S6 111°, O5–C4–S6 114°

C4 [C@H]: H12, O5, S6 anticlockwise seen from C3